# Deprotonation enthalpies (computed, isolated molecules, 298.15 K, ±0.5 kcal/mol)

## CCc1ncccc1NC(C)=O

| ion formed | atom | deprotonation enthalpy (kcal/mol) |
| --- | --- | --- |
| CCc1ncccc1[N-]C(C)=O | N | 342.9 |
| [CH2-]C(=O)Nc1cccnc1CC | C | 365.2 |

## CCc1ncccc1OC(C)=O

| ion formed | atom | deprotonation enthalpy (kcal/mol) |
| --- | --- | --- |
| [CH2-]C(=O)Oc1cccnc1CC | C | 357.7 |

## CCc1ncccc1S

| ion formed | atom | deprotonation enthalpy (kcal/mol) |
| --- | --- | --- |
| CCc1ncccc1[S-] | S | 334.1 |

## CCc1ncccc1S(C)(=O)=O

| ion formed | atom | deprotonation enthalpy (kcal/mol) |
| --- | --- | --- |
| [CH2-]S(=O)(=O)c1cccnc1CC | C | 358.4 |

## CN(C)c1cccnc1C(=O)O

| ion formed | atom | deprotonation enthalpy (kcal/mol) |
| --- | --- | --- |
| CN(C)c1cccnc1C(=O)[O-] | O | 342.3 |

## CN(C)c1cccnc1C(N)=O

| ion formed | atom | deprotonation enthalpy (kcal/mol) |
| --- | --- | --- |
| CN(C)c1cccnc1C([NH-])=O | N | 359.1 |

## CN(C)c1cccnc1CO

| ion formed | atom | deprotonation enthalpy (kcal/mol) |
| --- | --- | --- |
| CN(C)c1cccnc1C[O-] | O | 371.6 |

## CN(C)c1cccnc1O

| ion formed | atom | deprotonation enthalpy (kcal/mol) |
| --- | --- | --- |
| CN(C)c1cccnc1[O-] | O | 344.9 |